Enthalpies of isomers (calculated, isolated molecules, 298.15 K)

C14H24N4O2 (±0.9 kcal/mol)

isomer: enthalpy above the lowest of these (kcal/mol)
CC(C)[C@]1(NC(=O)Nc2cnco2)CCCCCNC1: 0.0
OCCc1nc(CC[C@H]2CN[C@H]3CCOCC[C@@H]23)n[nH]1: 8.8
NC[C@H]1N[C@H]2CO[C@H](O)C[C@@H]2C[C@@H]1CNc1ccc[nH]1: 9.3
N#C[C@H]1N[C@H](CN[C@@]23OCC[C@@H]2C[C@H]3CO)C[C@H]1CN: 32.3
C[C@H]1OCCC[C@@H](CC(=O)c2nn[nH]n2)[C@@H]1C(C)(C)C: 36.9
O=C(C[C@@H]1C[C@H](/C=N/O)C1)N[C@H]1NC[C@H]2CCNC[C@H]21: 41.9
C#CC1(NC(=O)NC2(OCC)CCCCC2)CNNC1: 43.8
CN[C@H]1CC[C@H](C)[C@@H]([C@@H](OC)c2ncccc2NO)N1: 44.6
C=C[C@H]1CCC[C@H]2[C@H]1[C@@H](NC)OC[C@@H](C#N)[C@]2(N)NO: 58.9
O=[N+]([O-])[C@]12CCN[C@H]1CNC[C@@H]2/C=N/C1CCCCC1: 65.2

C16H17N3O3 (±0.9 kcal/mol)

CC(=O)c1ccc(CCO)c(NC(=O)c2cccnc2N)c1: 0.0
CN(C)c1cc(OCc2c(CO)ccc3ccncc23)on1: 72.7
CCOc1ccc(NC(=O)[C@H]2c3onnc3[C@@H]3CC[C@@H]32)cc1: 84.8

C12H10ClNO (±0.2 kcal/mol)

Clc1ccc(C/N=C/c2ccco2)cc1: 0.0
Clc1ccc(C/N=C\c2ccco2)cc1: 2.3

C13H14O3 (±0.3 kcal/mol)

C=C(CO/C=C\OC(C)=O)c1ccccc1: 0.0
C=C(CO/C=C/OC(C)=O)c1ccccc1: 0.5

C12H14N2O (±0.2 kcal/mol)

CC(=O)C/N=C/C=C/c1ccc(N)cc1: 0.0
CC(=O)C/N=C\C=C\c1ccc(N)cc1: 3.1
CC(=O)C/N=C/C=C\c1ccc(N)cc1: 3.2
CC(=O)C/N=C\C=C/c1ccc(N)cc1: 6.1

C7H13F3N2O (±0.6 kcal/mol)

NC[C@H]1C[C@@H](OC(F)(F)F)CCN1: 0.0
C[C@]1(C(F)F)O[C@@H](N)C[C@H](F)[C@@H]1N: 7.1
C[C@H]1CNC[C@@H]1NCOC(F)(F)F: 10.1
NN[C@]1(C(F)(F)F)CCCCCO1: 27.8

C18H29N3O2 (±0.3 kcal/mol)

CC(C)[C@]12CCCN[C@]1(C#N)[C@H](CO)C[C@@H]2/C=N/[C@@H]1OC[C@H]1C: 0.0
CC(C)[C@]12CCCN[C@]1(C#N)[C@H](CO)C[C@H]2/C=N/[C@H]1OC[C@H]1C: 2.9
CC(C)[C@]12CCCN[C@]1(C#N)[C@H](CO)C[C@@H]2/C=N\[C@@H]1OC[C@H]1C: 5.9
CC(C)[C@]12CCCN[C@]1(C#N)[C@H](CO)C[C@@H]2/C=N\[C@@H]1OC[C@@H]1C: 6.5

C15H22N4O (±0.3 kcal/mol)

NC[C@H]1CCC[C@@H](NC(=O)c2ccnc3c2CCN3)C1: 0.0
NC[C@H]1CCC[C@H](NC(=O)c2ccnc3c2CCN3)C1: 0.9